Computed reaction enthalpies from bond strengths (gas phase, 298.15 K, bond dissociation enthalpies in kcal/mol, machine-learned potential, ±0.5 kcal/mol)

Oc1ccc(S)o1 + chlorine (ClCl) → hydrogen chloride (Cl) + Oc1oc(S)cc1Cl; broken H-C in Oc1ccc(S)o1 120.7, Cl-Cl in chlorine (ClCl) 57.8; formed H-Cl in hydrogen chloride (Cl) 103.0, C-Cl in Oc1oc(S)cc1Cl 102.1; ΔH 178.5 - 205.1 = -26.6 kcal/mol